**Calculated reaction enthalpies from bond strengths (isolated molecules, 298.15 K, bond dissociation enthalpies in kcal/mol, machine-learned potential, ±0.5 kcal/mol)**

N#CCc1cc(C(=O)O)no1 + O → N#CO + Cc1cc(C(=O)O)no1: ΔH 13.3 kcal/mol
  broken: C-C in N#CCc1cc(C(=O)O)no1 103.1, O-H in O 118.6
  formed: C-O in N#CO 117.6, C-H in Cc1cc(C(=O)O)no1 90.8

N#Cc1cc(C#N)on1 + O → N#Cc1cc(O)on1 + C#N: ΔH 5.2 kcal/mol
  broken: C-C in N#Cc1cc(C#N)on1 132.8, O-H in O 118.6
  formed: C-O in N#Cc1cc(O)on1 119.9, C-H in C#N 126.3

N#Cc1cc(C(=O)O)no1 + ClCl → O=C(O)Cl + N#Cc1cc(Cl)no1: ΔH -17.4 kcal/mol
  broken: C-C in N#Cc1cc(C(=O)O)no1 106.7, Cl-Cl in ClCl 57.8
  formed: C-Cl in O=C(O)Cl 84.1, C-Cl in N#Cc1cc(Cl)no1 97.8

N#Cc1cc(C2CC2)on1 + O → Oc1cc(C2CC2)on1 + C#N: ΔH 8.4 kcal/mol
  broken: C-C in N#Cc1cc(C2CC2)on1 132.2, O-H in O 118.6
  formed: C-O in Oc1cc(C2CC2)on1 116.1, C-H in C#N 126.3

N#Cc1cc(CF)on1 + CCl → C + N#Cc1cc(C(F)Cl)on1: ΔH -3.1 kcal/mol
  broken: H-C in N#Cc1cc(CF)on1 88.5, C-Cl in CCl 83.6
  formed: H-C in C 104.7, C-Cl in N#Cc1cc(C(F)Cl)on1 70.5

N#Cc1cc(CN)no1 + C → CC#N + NCc1ccon1: ΔH -1.5 kcal/mol
  broken: C-C in N#Cc1cc(CN)no1 134.4, C-H in C 104.7
  formed: C-C in CC#N 122.3, C-H in NCc1ccon1 118.3

N#Cc1cc(O)on1 + N → Nc1cc(O)on1 + C#N: ΔH 2.9 kcal/mol
  broken: C-C in N#Cc1cc(O)on1 131.9, N-H in N 107.2
  formed: C-N in Nc1cc(O)on1 109.9, C-H in C#N 126.3